Calculated deprotonation enthalpies of CN=C(S)CCN (gas phase, 298.15 K, ±0.019 eV)

ion formed,atom,deprotonation enthalpy (eV)
CN=C([S-])CCN,S,14.528